Binding of pairs of molecules (calculated, isolated molecules, best geometry found, against the relaxed molecules far apart, from a machine-learned potential, ±0.4 kJ/mol)

| pair | binding energy (kJ/mol) | closest contact |
| --- | --- | --- |
| C#C/C=C/C=O with S (hydrogen sulfide) | 12 | O···H 2.20 Å |
| CC(=O)CCl with Fc1ccccc1 (fluorobenzene) | 19 | H···C 2.80 Å |
| C=CCF with OC=O | 23 | C···H 2.33 Å |
| NCC(=O)O (glycine) with CCl (chloromethane) | 23 | O···H 2.56 Å |
| C[S@@](=O)C[P@@H]Br with Fc1ccccc1 (fluorobenzene) | 26 | H···C 2.76 Å |
| CNC(C)=O (N-methylacetamide) with COC (dimethyl ether) | 27 | H···O 1.95 Å |